**Tautomeric equilibria, computed (gas phase, 298.15 K, ±0.4 kcal/mol)**

{"tautomer_a": "CC(=O)OCC=CCCO", "tautomer_b": "C=C(O)OCC=CCCO", "delta_h_a_to_b_kcal_per_mol": 25.6, "delta_g_a_to_b_kcal_per_mol": 27.4, "b_at_equilibrium": "<1"}
{"tautomer_a": "CC(=O)OCC=CCF", "tautomer_b": "C=C(O)OCC=CCF", "delta_h_a_to_b_kcal_per_mol": 26.0, "delta_g_a_to_b_kcal_per_mol": 26.4, "b_at_equilibrium": "<1"}
{"tautomer_a": "CC(=O)OCC=CO", "tautomer_b": "CC(=O)OCCC=O", "delta_h_a_to_b_kcal_per_mol": -3.4, "delta_g_a_to_b_kcal_per_mol": -4.6, "b_at_equilibrium": ">99"}
{"tautomer_a": "CC(=O)OCC=CO", "tautomer_b": "C=C(O)OCC=CO", "delta_h_a_to_b_kcal_per_mol": 30.6, "delta_g_a_to_b_kcal_per_mol": 30.6, "b_at_equilibrium": "<1"}
{"tautomer_a": "CC(=O)OCC=CO", "tautomer_b": "C=C(O)OCCC=O", "delta_h_a_to_b_kcal_per_mol": 22.2, "delta_g_a_to_b_kcal_per_mol": 22.6, "b_at_equilibrium": "<1"}
{"tautomer_a": "CC(=O)OCC=CS", "tautomer_b": "CC(=O)OCCC=S", "delta_h_a_to_b_kcal_per_mol": 1.2, "delta_g_a_to_b_kcal_per_mol": 1.0, "b_at_equilibrium": 16}
{"tautomer_a": "CC(=O)OCC=CS", "tautomer_b": "C=C(O)OCC=CS", "delta_h_a_to_b_kcal_per_mol": 26.7, "delta_g_a_to_b_kcal_per_mol": 26.7, "b_at_equilibrium": "<1"}
{"tautomer_a": "CC(=O)OCC=CS", "tautomer_b": "C=C(O)OCCC=S", "delta_h_a_to_b_kcal_per_mol": 27.3, "delta_g_a_to_b_kcal_per_mol": 27.3, "b_at_equilibrium": "<1"}
{"tautomer_a": "CC(=O)OCC=CS(C)(=O)=O", "tautomer_b": "C=C(O)OCC=CS(C)(=O)=O", "delta_h_a_to_b_kcal_per_mol": 26.1, "delta_g_a_to_b_kcal_per_mol": 26.5, "b_at_equilibrium": "<1"}
{"tautomer_a": "CC(=O)OCC=Cc1ccccc1", "tautomer_b": "C=C(O)OCC=Cc1ccccc1", "delta_h_a_to_b_kcal_per_mol": 26.7, "delta_g_a_to_b_kcal_per_mol": 27.6, "b_at_equilibrium": "<1"}